Isomers (calculated, gas phase, 298.15 K)

**C11H15BrO3S (±0.03 eV)**

isomer: relative enthalpy (eV)
- C#C[C@]1(Br)C[C@@H]2[C@H]1[C@@H](S(C)(=O)=O)OC[C@H]2C: 2.481
- COc1ccc([C@H](Br)CCS(C)(=O)=O)cc1: 0.000

**C13H18 (±0.01 eV)**

- CC#C/C=C/C=C\C=C/C(C)(C)C: 0.248
- CC#C/C=C/C=C/C=C\C(C)(C)C: 0.172
- CC#C/C=C/C=C\C=C\C(C)(C)C: 0.058
- CC#C/C=C/C=C/C=C/C(C)(C)C: 0.000

**C16H22N2OS2 (±0.04 eV)**

- O=C(Nc1ccccn1)[C@H]1CCS[C@H]2CSCCC[C@H]2C1: 0.056
- C=C[C@H]1C[C@@H](C)S[C@@](S)(Cc2ccc(C(N)=O)nc2C)C1: 0.000